Distorted molecules: calculated positions (Å) and forces (eV/Å, ±0.009); atoms in the order of the SMILES, hydrogens last

C=C(CO/C=C\F)[S@@](C)=O

Energy above the relaxed shape: 0.32 eV

{"atoms": ["C", "C", "C", "O", "C", "C", "F", "S", "C", "O", "H", "H", "H", "H", "H", "H", "H", "H", "H"],
 "positions": [[0.05, -1.53, -2.29], [-0.28, -1.05, -1.12], [-1.07, 0.16, -0.97], [-0.3, 1.24, -0.32], [-0.7, 1.56, 0.97], [-0.25, 2.67, 1.53], [0.6, 3.51, 0.88], [0.15, -1.94, 0.38], [1.68, -1.06, 0.78], [-0.84, -1.58, 1.36], [0.57, -2.52, -2.35], [-0.19, -1.09, -3.23], [-1.94, -0.07, -0.35], [-1.38, 0.55, -1.89], [-1.34, 0.87, 1.48], [-0.52, 2.92, 2.54], [2.0, -1.45, 1.74], [2.39, -1.21, -0.03], [1.43, 0.03, 0.88]],
 "forces": [[1.17, -2.7, -1.05], [0.52, 0.31, 0.97], [-0.16, 1.02, 2.71], [-0.65, -0.72, 0.11], [0.49, -0.06, -1.43], [0.42, 0.4, -0.22], [-0.65, -0.55, 0.6], [1.92, -1.02, -2.07], [-0.89, 1.35, -0.02], [-1.91, 0.79, 2.0], [-0.4, 0.99, 0.09], [-0.19, 0.55, -0.36], [0.09, 0.2, -0.12], [-0.43, 0.52, -1.54], [-0.23, -0.21, 0.26], [0.18, 0.35, 0.11], [0.19, -0.15, -0.04], [0.16, -0.11, 0.08], [0.36, -0.95, -0.08]]}

C=CC/C=N\OC(=O)CCC=C

Energy above the relaxed shape: 1.37 eV

{"atoms": ["C", "C", "C", "C", "N", "O", "C", "O", "C", "C", "C", "C", "H", "H", "H", "H", "H", "H", "H", "H", "H", "H", "H", "H", "H"],
 "positions": [[-0.97, -4.21, 2.48], [-0.5, -3.33, 1.56], [-1.01, -3.06, 0.26], [-1.63, -1.67, 0.11], [-0.94, -0.59, -0.03], [0.44, -0.93, -0.21], [1.29, 0.21, -0.46], [2.46, -0.03, -0.53], [0.6, 1.39, -0.63], [1.63, 2.56, -0.9], [0.99, 3.94, -1.11], [-0.31, 4.25, -1.05], [-1.79, -4.83, 2.12], [-0.58, -4.34, 3.48], [0.42, -2.68, 1.94], [-1.81, -3.77, -0.01], [-0.24, -3.19, -0.58], [-2.61, -1.45, 0.27], [0.08, 1.83, 0.24], [-0.06, 1.37, -1.41], [2.36, 2.6, -0.17], [2.18, 2.3, -1.88], [1.74, 4.68, -1.42], [-0.65, 5.24, -1.27], [-1.01, 3.5, -0.88]],
 "forces": [[-0.29, 0.28, -1.38], [3.43, 0.96, 4.57], [-1.25, 0.16, -4.33], [3.31, -0.03, 0.45], [0.53, -0.69, -0.55], [0.38, 0.92, 0.07], [-0.04, -4.84, 1.13], [0.2, 0.09, -0.02], [1.37, 6.32, 1.5], [-1.53, -0.23, -3.5], [1.13, -0.46, -0.29], [1.29, 0.41, -0.39], [-0.11, -0.18, 0.47], [0.03, 0.12, -0.4], [-2.06, -1.25, -1.13], [0.17, 0.04, 0.31], [-0.78, 0.28, 1.4], [-2.33, 0.02, 0.31], [-0.25, -1.12, 0.02], [-1.97, -0.33, -1.98], [1.32, 0.03, 1.54], [-0.67, 0.39, 1.35], [-0.62, -0.24, 0.42], [-0.12, 0.24, 0.0], [-1.15, -0.86, 0.43]]}